# Heats of reaction (computed, isolated molecules, 298.15 K, from a machine-learned potential, ±3 kJ/mol)

reaction: type; reaction enthalpy (kJ/mol)
- CC(=O)CNC(=O)C(C)CC1CC1 + C#N (hydrogen cyanide) ⇌ CC(CC1CC1)C(=O)NCC(C)(O)C#N: addition of hydrogen cyanide to the carbonyl group; -52
- CC(=O)CNC(=O)C(C)CC1CC1 + NO (hydroxylamine) ⇌ CC(CNC(=O)C(C)CC1CC1)=NO + O (water): oxime formation; -37
- CC(=O)CNC(=O)C(C)CC1CC1 + [H][H] (hydrogen) ⇌ CC(O)CNC(=O)C(C)CC1CC1: hydrogenation of the C=O bond; -65
- CC(=O)CNC(=O)C(C)CC1CC1 + [H][H] (hydrogen) ⇌ CCCCC(C)C(=O)NCC(C)=O: opening of the three-membered ring with hydrogen; -144
- CC(=O)CNC(=O)C(C)CC1CC1 + C (methane) ⇌ CC(C)=O (acetone) + CNC(=O)C(C)CC1CC1: exchange of groups with methane; 21
- CC(=O)CNC(=O)C(C)CC1CC1 + ClCl (chlorine) ⇌ CC(CC1CC1)C(=O)NCC(=O)CCl + Cl (hydrogen chloride): chlorination of a saturated carbon; -93
- CC(=O)CNC(=O)C(C)CC1CC1 + O (water) ⇌ CC(=O)CN + CC(CC1CC1)C(=O)O: hydrolysis of the C(=O)-N bond; 31
- CC(=O)CNC(=O)C(C)CC1CC1 + CN (methylamine) ⇌ CN=C(C)CNC(=O)C(C)CC1CC1 + O (water): imine formation with methylamine; -2